Effects of one substituent (computed, isolated molecules, 298.15 K, ±0.5 kcal/mol)

Bond dissociation enthalpy:

substituent: molecule; product; bond dissociation enthalpy (kcal/mol)
chloro: COCC(=O)c1cccc(Cl)c1; COC[C]=O + Clc1c[c]ccc1; 96.7
fluoro: COCC(=O)c1cccc(F)c1; COC[C]=O + Fc1c[c]ccc1; 96.8
nitro: COCC(=O)c1cccc([N+](=O)[O-])c1; COC[C]=O + O=[N+]([O-])c1c[c]ccc1; 96.9
ethynyl: C#Cc1cccc(C(=O)COC)c1; C#Cc1c[c]ccc1 + COC[C]=O; 96.9
methyl: COCC(=O)c1cccc(C)c1; COC[C]=O + Cc1c[c]ccc1; 97.0
cyclopropyl: COCC(=O)c1cccc(C2CC2)c1; COC[C]=O + [c]1cccc(C2CC2)c1; 97.0
methylsulfonyl: COCC(=O)c1cccc(S(C)(=O)=O)c1; COC[C]=O + CS(=O)(=O)c1c[c]ccc1; 97.1
amino: COCC(=O)c1cccc(N)c1; COC[C]=O + Nc1c[c]ccc1; 97.1
isopropyl: COCC(=O)c1cccc(C(C)C)c1; COC[C]=O + CC(C)c1c[c]ccc1; 97.2
dimethylamino: COCC(=O)c1cccc(N(C)C)c1; COC[C]=O + CN(C)c1c[c]ccc1; 97.2
methoxy: COCC(=O)c1cccc(OC)c1; COC[C]=O + COc1c[c]ccc1; 97.4
carbamoyl: COCC(=O)c1cccc(C(N)=O)c1; COC[C]=O + NC(=O)c1c[c]ccc1; 97.6

carboxy: COC1CCN(C(=O)O)CC1; CO[C]1CCN(C(=O)O)CC1 + [H]; 94.9
dimethylamino: COC1CCN(N(C)C)CC1; CO[C]1CCN(N(C)C)CC1 + [H]; 95.0
tert-butyl: COC1CCN(C(C)(C)C)CC1; CO[C]1CCN(C(C)(C)C)CC1 + [H]; 95.1
hydroxymethyl: COC1CCN(CO)CC1; CO[C]1CCN(CO)CC1 + [H]; 95.1
fluoro: COC1CCN(F)CC1; CO[C]1CCN(F)CC1 + [H]; 95.1
aminomethyl: COC1CCN(CN)CC1; CO[C]1CCN(CN)CC1 + [H]; 95.2
methyl: COC1CCN(C)CC1; CO[C]1CCN(C)CC1 + [H]; 95.2
benzyl: COC1CCN(Cc2ccccc2)CC1; CO[C]1CCN(Cc2ccccc2)CC1 + [H]; 95.2
ethynyl: C#CN1CCC(OC)CC1; C#CN1CC[C](OC)CC1 + [H]; 95.2
trifluoromethyl: COC1CCN(C(F)(F)F)CC1; CO[C]1CCN(C(F)(F)F)CC1 + [H]; 95.3
chloro: COC1CCN(Cl)CC1; CO[C]1CCN(Cl)CC1 + [H]; 95.3
acetamido: COC1CCN(NC(C)=O)CC1; CO[C]1CCN(NC(C)=O)CC1 + [H]; 95.4

Proton affinity:

substituent: molecule; product; proton affinity (kcal/mol)
cyano: CSCNC(=O)CC#N; CSCNC(=[OH+])CC#N; 198.3
fluoro: CSCNC(=O)CF; CSCNC(=[OH+])CF; 203.4
sulfooxy: CSCNC(=O)COS(=O)(=O)O; CSCNC(=[OH+])COS(=O)(=O)O; 204.6
chloro: CSCNC(=O)CCl; CSCNC(=[OH+])CCl; 205.2
ethynyl: C#CCC(=O)NCSC; C#CCC(=[OH+])NCSC; 209.6
H: CSCNC(C)=O; CSCNC(C)=[OH+]; 214.3
acetoxy: CSCNC(=O)COC(C)=O; CSCNC(=[OH+])COC(C)=O; 214.3
isopropyl: CSCNC(=O)CC(C)C; CSCNC(=[OH+])CC(C)C; 215.0
methylthio: CSCNC(=O)CSC; CSCNC(=[OH+])CSC; 215.2
methyl: CCC(=O)NCSC; CCC(=[OH+])NCSC; 215.4
phosphono: CSCNC(=O)CP(=O)(O)O; CSCNC(=[OH+])CP(=O)(O)O; 215.7
tert-butyl: CSCNC(=O)CC(C)(C)C; CSCNC(=[OH+])CC(C)(C)C; 217.6